**Computed isomers (gas phase, 298.15 K, from a machine-learned potential, ±0.008 eV)**

**C6H11N**

{"isomer": "C=CCN/C=C/C", "enthalpy_above_the_lowest_of_these_ev": 0.000}
{"isomer": "C=CCN/C=C\\C", "enthalpy_above_the_lowest_of_these_ev": 0.018}

**C5H12NO3PS**

{"isomer": "CP(C)C/C(=N\\O)S(C)(=O)=O", "enthalpy_above_the_lowest_of_these_ev": 0.000}
{"isomer": "CP(C)C/C(=N/O)S(C)(=O)=O", "enthalpy_above_the_lowest_of_these_ev": 0.152}